## Calculated conformers (gas phase, atoms numbered as in the SMILES, hydrogens last, ±0.1 kcal/mol)

### CO[C@@H]1[C@@H](N)CCO[C@H]1/C(=C\N1CCCc2cnnnc21)CCO

conformer	shape	relative energy (kcal/mol)
1	C1-O2-C3-C4 63°; C3-C4-N5-H30 -50°; O8-C9-C10-C11 -117°; C10-C11-N12-C13 -135°; C9-C10-C22-C23 -71°; O2 on C3 equatorial; N5 on C4 equatorial; C10 on C9 equatorial; hydrogen bond O24-H···O8 1.83 Å	0.00
2	C1-O2-C3-C4 -136°; C3-C4-N5-H30 -176°; O8-C9-C10-C11 35°; C10-C11-N12-C13 -96°; C9-C10-C22-C23 80°; O2 on C3 equatorial; N5 on C4 equatorial; C10 on C9 equatorial	0.06
3	C1-O2-C3-C4 -85°; C3-C4-N5-H30 -173°; O8-C9-C10-C11 -103°; C10-C11-N12-C13 46°; C9-C10-C22-C23 -53°; hydrogen bond O24-H···O8 2.06 Å	2.22
4	C1-O2-C3-C4 -141°; C3-C4-N5-H30 -56°; O8-C9-C10-C11 78°; C10-C11-N12-C13 -55°; C9-C10-C22-C23 56°; hydrogen bond O24-H···O8 2.16 Å	4.50
5	C1-O2-C3-C4 -78°; C3-C4-N5-H30 62°; O8-C9-C10-C11 -177°; C10-C11-N12-C13 62°; C9-C10-C22-C23 -171°	5.10

### CO[C@@H]1[C@H](N)CS[C@@H]1C(F)F

conformer	shape	relative energy (kcal/mol)
1	C1-O2-C3-C4 -118°; C3-C4-N5-H17 -67°; S7-C8-C9-F10 64°	0.00
2	C1-O2-C3-C4 -124°; C3-C4-N5-H17 71°; S7-C8-C9-F10 -180°	0.77
3	C1-O2-C3-C4 -97°; C3-C4-N5-H17 -168°; S7-C8-C9-F10 65°	2.30
4	C1-O2-C3-C4 -72°; C3-C4-N5-H17 -69°; S7-C8-C9-F10 -56°	2.98
5	C1-O2-C3-C4 -142°; C3-C4-N5-H17 -61°; S7-C8-C9-F10 -65°	3.84

### CO[C@@H]1[C@@H](N)NCC[C@@H]1N(C)C

conformer	shape	relative energy (kcal/mol)
1	C1-O2-C3-C4 -92°; C3-C4-N5-H18 179°; C8-C9-N10-C11 -43°; O2 on C3 axial; N5 on C4 axial; N10 on C9 equatorial	0.00
2	C1-O2-C3-C4 -91°; C3-C4-N5-H18 -178°; C8-C9-N10-C11 -64°; O2 on C3 axial; N5 on C4 axial; N10 on C9 equatorial	0.44
3	C1-O2-C3-C4 -91°; C3-C4-N5-H18 -179°; C8-C9-N10-C11 82°; O2 on C3 axial; N5 on C4 axial; N10 on C9 equatorial	0.57
4	C1-O2-C3-C4 -91°; C3-C4-N5-H18 64°; C8-C9-N10-C11 58°; O2 on C3 equatorial; N5 on C4 equatorial; N10 on C9 axial	3.23
5	C1-O2-C3-C4 -153°; C3-C4-N5-H18 64°; C8-C9-N10-C11 174°	4.23

### CO[C@@H]1[C@@H]2CCSCC[C@@H]2CC[C@H]1/N=N/c1nn[nH]n1

conformer	shape	relative energy (kcal/mol)
1	C1-O2-C3-C4 -73°; C12-C13-N14-N15 -110°; N14-N15-C16-N17 1°; O2 on C3 equatorial; C5 on C4 axial; C9 on C10 equatorial; N14 on C13 equatorial	0.00
2	C1-O2-C3-C4 -138°; C12-C13-N14-N15 -112°; N14-N15-C16-N17 28°; O2 on C3 equatorial; C5 on C4 axial; C9 on C10 equatorial; N14 on C13 equatorial	0.05
3	C1-O2-C3-C4 -71°; C12-C13-N14-N15 -110°; N14-N15-C16-N17 160°; O2 on C3 equatorial; C5 on C4 axial; C9 on C10 equatorial; N14 on C13 equatorial	0.45
4	C1-O2-C3-C4 -151°; C12-C13-N14-N15 -122°; N14-N15-C16-N17 6°; O2 on C3 axial; C5 on C4 equatorial; C9 on C10 axial; N14 on C13 axial	1.94
5	C1-O2-C3-C4 -152°; C12-C13-N14-N15 -138°; N14-N15-C16-N17 -13°; O2 on C3 axial; C5 on C4 equatorial; C9 on C10 axial; N14 on C13 axial	2.03